Conformers (calculated, isolated molecules, atoms numbered as in the SMILES, hydrogens last, machine-learned potential, ±0.4 kJ/mol)

CCCNC(=O)CBr

| conformer | shape | ΔE (kJ/mol) |
| --- | --- | --- |
| 1 | C1-C2-C3-N4 62°; C2-C3-N4-C5 83°; C3-N4-C5-O6 2°; N4-C5-C7-Br8 5° | 0.0 |
| 2 | C1-C2-C3-N4 178°; C2-C3-N4-C5 -84°; C3-N4-C5-O6 -3°; N4-C5-C7-Br8 -1° | 0.1 |
| 3 | C1-C2-C3-N4 -179°; C2-C3-N4-C5 -154°; C3-N4-C5-O6 0°; N4-C5-C7-Br8 1° | 2.7 |

18
CCCNC(=O)CBr conformer 1, 0.0 kJ/mol
C -1.70 -0.95 -1.28
C -1.70 0.34 -0.47
C -1.00 0.19 0.87
N 0.41 -0.15 0.74
C 1.33 0.80 0.52
O 1.09 1.99 0.46
C 2.78 0.38 0.37
Br 3.15 -1.53 0.35
H -0.69 -1.28 -1.50
H -2.21 -0.81 -2.24
H -2.21 -1.75 -0.75
H -2.72 0.66 -0.28
H -1.21 1.14 -1.03
H -1.47 -0.60 1.46
H -1.05 1.12 1.43
H 0.70 -1.12 0.73
H 3.35 0.79 1.19
H 3.16 0.78 -0.57

18
CCCNC(=O)CBr conformer 2, 0.1 kJ/mol
C 1.69 -0.05 -2.35
C 0.52 -0.30 -1.42
C 0.94 -0.16 0.04
N -0.16 -0.36 0.96
C -0.99 0.65 1.27
O -0.88 1.79 0.84
C -2.16 0.38 2.20
Br -2.36 -1.44 2.85
H 2.50 -0.76 -2.18
H 1.39 -0.13 -3.40
H 2.10 0.95 -2.21
H 0.11 -1.30 -1.58
H -0.28 0.42 -1.61
H 1.72 -0.88 0.29
H 1.34 0.84 0.22
H -0.37 -1.27 1.32
H -2.05 1.01 3.07
H -3.08 0.62 1.68

18
CCCNC(=O)CBr conformer 3, 2.7 kJ/mol
C -1.53 -2.50 0.64
C -1.31 -1.02 0.35
C 0.17 -0.68 0.27
N 0.35 0.73 0.01
C 1.46 1.20 -0.60
O 2.38 0.50 -0.98
C 1.58 2.69 -0.85
Br 0.10 3.80 -0.24
H -1.07 -2.78 1.59
H -2.59 -2.74 0.69
H -1.08 -3.12 -0.14
H -1.78 -0.75 -0.60
H -1.78 -0.42 1.12
H 0.66 -1.23 -0.53
H 0.66 -0.96 1.21
H -0.34 1.39 0.32
H 2.47 3.05 -0.35
H 1.67 2.85 -1.92

C#CCCC(=S)OCC1CCC1

| conformer | shape | ΔE (kJ/mol) |
| --- | --- | --- |
| 1 | C2-C3-C4-C5 62°; C3-C4-C5-S6 74°; C4-C5-O7-C8 175°; C5-O7-C8-C9 -173°; O7-C8-C9-C10 -52° | 0.0 |
| 2 | C2-C3-C4-C5 62°; C3-C4-C5-S6 74°; C4-C5-O7-C8 175°; C5-O7-C8-C9 -171°; O7-C8-C9-C10 172° | 0.8 |
| 3 | C2-C3-C4-C5 -178°; C3-C4-C5-S6 -97°; C4-C5-O7-C8 -177°; C5-O7-C8-C9 179°; O7-C8-C9-C10 -173° | 1.7 |
| 4 | C2-C3-C4-C5 61°; C3-C4-C5-S6 65°; C4-C5-O7-C8 177°; C5-O7-C8-C9 179°; O7-C8-C9-C10 -71° | 1.7 |
| 5 | C2-C3-C4-C5 -178°; C3-C4-C5-S6 -97°; C4-C5-O7-C8 -175°; C5-O7-C8-C9 86°; O7-C8-C9-C10 64° | 2.9 |

COC(=O)N1CCC[C@H]2CC[C@H](N)O[C@H]21

| conformer | shape | ΔE (kJ/mol) |
| --- | --- | --- |
| 1 | C1-O2-C3-O4 -2°; O2-C3-N5-C6 14°; C11-C12-N13-H31 -53°; C8 on C9 axial; N13 on C12 axial; N5 on C15 equatorial | 0.0 |
| 2 | C1-O2-C3-O4 0°; O2-C3-N5-C6 -170°; C11-C12-N13-H31 -54°; C8 on C9 axial; N13 on C12 axial; N5 on C15 equatorial | 1.1 |
| 3 | C1-O2-C3-O4 0°; O2-C3-N5-C6 -170°; C11-C12-N13-H31 176°; C8 on C9 axial; N13 on C12 axial; N5 on C15 equatorial | 4.3 |
| 4 | C1-O2-C3-O4 -1°; O2-C3-N5-C6 15°; C11-C12-N13-H31 -179°; C8 on C9 axial; N13 on C12 axial; N5 on C15 equatorial | 5.1 |
| 5 | C1-O2-C3-O4 -1°; O2-C3-N5-C6 12°; C11-C12-N13-H31 -63° | 8.4 |

COC(=O)N1CCC[C@H]2CC[C@H](N)O[C@@H]21

| conformer | shape | ΔE (kJ/mol) |
| --- | --- | --- |
| 1 | C1-O2-C3-O4 1°; O2-C3-N5-C6 -174°; C11-C12-N13-H31 -179°; C8 on C9 equatorial; N13 on C12 equatorial; N5 on C15 equatorial | 0.0 |
| 2 | C1-O2-C3-O4 -1°; O2-C3-N5-C6 10°; C11-C12-N13-H31 180°; C8 on C9 equatorial; N13 on C12 equatorial; N5 on C15 equatorial | 1.6 |
| 3 | C1-O2-C3-O4 -3°; O2-C3-N5-C6 158°; C11-C12-N13-H31 -179°; C8 on C9 equatorial; N13 on C12 equatorial; N5 on C15 equatorial | 13.3 |
| 4 | C1-O2-C3-O4 1°; O2-C3-N5-C6 -36°; C11-C12-N13-H31 -62°; C8 on C9 equatorial; N13 on C12 equatorial; N5 on C15 equatorial | 14.6 |
| 5 | C1-O2-C3-O4 4°; O2-C3-N5-C6 -151°; C11-C12-N13-H31 -178°; C8 on C9 equatorial; N13 on C12 equatorial; N5 on C15 equatorial | 15.0 |

COC(=O)N1CCC[C@H]2CC[C@@H](N)O[C@H]21

| conformer | shape | ΔE (kJ/mol) |
| --- | --- | --- |
| 1 | C1-O2-C3-O4 -1°; O2-C3-N5-C6 14°; C11-C12-N13-H31 61°; C8 on C9 axial; N13 on C12 equatorial; N5 on C15 equatorial | 0.0 |
| 2 | C1-O2-C3-O4 0°; O2-C3-N5-C6 -170°; C11-C12-N13-H31 -176°; C8 on C9 axial; N13 on C12 equatorial; N5 on C15 equatorial | 14.4 |
| 3 | C1-O2-C3-O4 1°; O2-C3-N5-C6 0°; C11-C12-N13-H31 178°; C8 on C9 axial; N13 on C12 equatorial; N5 on C15 equatorial | 16.3 |
| 4 | C1-O2-C3-O4 1°; O2-C3-N5-C6 -171°; C11-C12-N13-H31 60° | 25.0 |

CC(C)CNC(=O)c1cccc(C(C)C)c1

| conformer | shape | ΔE (kJ/mol) |
| --- | --- | --- |
| 1 | C1-C2-C4-N5 -61°; C2-C4-N5-C6 -76°; C4-N5-C6-O7 -4°; N5-C6-C8-C9 25°; C11-C12-C13-C14 -122° | 0.0 |
| 2 | C1-C2-C4-N5 -63°; C2-C4-N5-C6 -84°; C4-N5-C6-O7 1°; N5-C6-C8-C9 -24°; C11-C12-C13-C14 121° | 0.2 |
| 3 | C1-C2-C4-N5 -61°; C2-C4-N5-C6 -79°; C4-N5-C6-O7 -3°; N5-C6-C8-C9 -157°; C11-C12-C13-C14 60° | 1.1 |
| 4 | C1-C2-C4-N5 -177°; C2-C4-N5-C6 -102°; C4-N5-C6-O7 0°; N5-C6-C8-C9 -23°; C11-C12-C13-C14 116° | 1.1 |
| 5 | C1-C2-C4-N5 63°; C2-C4-N5-C6 99°; C4-N5-C6-O7 2°; N5-C6-C8-C9 154°; C11-C12-C13-C14 113° | 2.6 |